Heats of reaction, computed (isolated molecules, 298.15 K, from a machine-learned potential, ±3 kJ/mol)

reaction: ΔH (kJ/mol); ΔG (kJ/mol)
CN(CCO)C(=O)Cc1ccccc1 + ClCl = CN(CCO)C(=O)Cc1ccc(Cl)cc1 + Cl: -123; -120
CN(CCO)C(=O)Cc1ccccc1 + ClCl = CN(CCO)C(=O)Cc1ccccc1Cl + Cl: -123; -119
CN(CCO)C(=O)Cc1ccccc1 = C=CN(C)C(=O)Cc1ccccc1 + O: 27; -20
CN(CCO)C(=O)Cc1ccccc1 + ClCl = O=C(Cc1ccccc1)N(CCl)CCO + Cl: -129; -125
CC(C)C1COOCC2CCCC21Cl + C = CC1COOCC2CCCC12Cl + CCC: 1; -10
CC(C)C1COOCC2CCCC21Cl + ClCl = CC(C)C1COOCC2CC(Cl)CC21Cl + Cl: -122; -121
CC(C)C1COOCC2CCCC21Cl + ClCl = CC(C)(Cl)C1COOCC2CCCC21Cl + Cl: -123; -117
CC(C)C1COOCC2CCCC21Cl + O = CC(C)C1COOCC2CCCC21O + Cl: 9; 11
CP(C)CS(C)(=O)=O + ClCl = CP(C)CS(=O)(=O)CCl + Cl: -99; -96
CP(C)CS(C)(=O)=O + ClCl = CP(C)C(Cl)S(C)(=O)=O + Cl: -101; -98
Nc1cccc2ccc(S)cc12 + O[N+](=O)[O-] = Nc1ccc([N+](=O)[O-])c2ccc(S)cc12 + O: -118; -113
Nc1cccc2ccc(S)cc12 + O[N+](=O)[O-] = Nc1cccc2c([N+](=O)[O-])cc(S)cc12 + O: -109; -103
Nc1cccc2ccc(S)cc12 + ClCl = Nc1cc(Cl)cc2ccc(S)cc12 + Cl: -124; -121
Nc1cccc2ccc(S)cc12 + ClCl = Nc1cccc2cc(Cl)c(S)cc12 + Cl: -121; -120